**Reaction enthalpies from bond strengths, computed (gas phase, 298.15 K, bond dissociation enthalpies in kcal/mol, from a machine-learned potential, ±0.5 kcal/mol)**

CC(CCCl)C(=O)O + methane, C -> CCC(CCCl)C(=O)O + hydrogen, [H][H]
Broken: C-H in CC(CCCl)C(=O)O 102.3, C-H in methane, C 104.7
Formed: C-C in CCC(CCCl)C(=O)O 90.0, H-H in hydrogen, [H][H] 104.1
ΔH = 207.0 - 194.1 = 12.9 kcal/mol

CC(CCCl)C1CC1 + water, O -> CC(O)C1CC1 + chloroethane, CCCl
Broken: C-C in CC(CCCl)C1CC1 87.0, O-H in water, O 118.6
Formed: C-O in CC(O)C1CC1 94.5, C-H in chloroethane, CCCl 101.5
ΔH = 205.6 - 196.0 = 9.6 kcal/mol

CC(CCCl)N(C)C + hydrogen chloride, Cl -> chloromethane, CCl + CN(C)CCCCl
Broken: C-C in CC(CCCl)N(C)C 80.9, Cl-H in hydrogen chloride, Cl 103.0
Formed: C-Cl in chloromethane, CCl 83.6, C-H in CN(C)CCCCl 92.0
ΔH = 183.9 - 175.6 = 8.3 kcal/mol